# Electron affinities of radicals, calculated (gas phase, 298.15 K, machine-learned potential, ±0.5 kcal/mol)

| radical | anion | electron affinity (kcal/mol) |
| --- | --- | --- |
| [CH2]C(=O)CC(=O)C=CCCl | [CH2-]C(=O)CC(=O)C=CCCl | 55.6 |
| CC(=O)[CH]C(=O)C=CCCl | CC(=O)[CH-]C(=O)C=CCCl | 73.0 |
| [CH2]C(=O)CC(=O)C=CCN | [CH2-]C(=O)CC(=O)C=CCN | 53.2 |
| CC(=O)[CH]C(=O)C=CCN | CC(=O)[CH-]C(=O)C=CCN | 67.5 |
| [CH2]C(=O)CC(=O)C=CCS | [CH2-]C(=O)CC(=O)C=CCS | 53.8 |
| CC(=O)[CH]C(=O)C=CCS | CC(=O)[CH-]C(=O)C=CCS | 71.5 |
| CC(=O)CC(=O)C=CC[S] | CC(=O)CC(=O)C=CC[S-] | 62.8 |
| [CH2]C(=O)CC=CC(=O)CC#N | [CH2-]C(=O)CC=CC(=O)CC#N | 59.2 |
| CC(=O)[CH]C=CC(=O)CC#N | CC(=O)[CH-]C=CC(=O)CC#N | 69.6 |
| CC(=O)CC=CC(=O)[CH]C#N | CC(=O)CC=CC(=O)[CH-]C#N | 74.2 |